Conformers, calculated (isolated molecules, atoms numbered as in the SMILES, hydrogens last, ±0.1 kcal/mol)

C/C=C(/O)Cc1ccc(Cl)cc1

conformer: shape | ΔE (kcal/mol)
1: C2-C3-O4-H17 4°; C2-C3-C5-C6 -106°; C3-C5-C6-C7 -89° | 0.00
2: C2-C3-O4-H17 4°; C2-C3-C5-C6 -104°; C3-C5-C6-C7 99° | 0.00
3: C2-C3-O4-H17 4°; C2-C3-C5-C6 -106°; C3-C5-C6-C7 -82° | 0.00
4: C2-C3-O4-H17 156°; C2-C3-C5-C6 -126°; C3-C5-C6-C7 -118° | 0.60
5: C2-C3-O4-H17 -158°; C2-C3-C5-C6 127°; C3-C5-C6-C7 -41° | 0.71

C/C=C(\O)Cc1ccc(Cl)cc1

1: C2-C3-O4-H17 0°; C2-C3-C5-C6 0°; C3-C5-C6-C7 90° | 0.00
2: C2-C3-O4-H17 -160°; C2-C3-C5-C6 124°; C3-C5-C6-C7 121° | 0.10
3: C2-C3-O4-H17 -3°; C2-C3-C5-C6 113°; C3-C5-C6-C7 -83° | 0.33
4: C2-C3-O4-H17 -179°; C2-C3-C5-C6 0°; C3-C5-C6-C7 89° | 1.20